Tautomeric equilibria (calculated, gas phase, 298.15 K, machine-learned potential, ±0.5 kcal/mol):

tautomer A	tautomer B	ΔH (A to B) (kcal/mol)	ΔG (A to B) (kcal/mol)	B at equilibrium (%)
NCc1nnc(N)o1	N=c1[nH]nc(CN)o1	5.7	5.7	<1
CSC=CC(C=O)C(C)=O	C=C(O)C(C=O)C=CSC	12.5	12.8	<1
CSC=CC(C=O)C(C)=O	CSC=CC(=CO)C(C)=O	-5.8	-4.8	>99
CSC=CC(C=O)C(C)=O	C=C(O)C(C=CSC)=CO	11.6	12.8	<1
CSC=CC(C=O)C(C)=O	CSC=CC(C=O)=C(C)O	-4.3	-3.2	>99